Enthalpies of isomers (computed, gas phase, 298.15 K):

C13H15NO2 (±0.7 kcal/mol):

| isomer | enthalpy above the lowest of these (kcal/mol) |
| --- | --- |
| C#Cc1cc(C(C)(C)C)cc(C(=O)OC)n1 | 26.9 |
| OCCc1cc[nH]c1[C@H](O)c1ccccc1 | 0.0 |
| c1cc(OC2CCCCC2)c2oncc2c1 | 24.2 |

C9H9N5 (±0.2 kcal/mol):

| isomer | enthalpy above the lowest of these (kcal/mol) |
| --- | --- |
| C(=C/n1cnnc1)/Cc1cncnc1 | 1.3 |
| C(=C\n1cnnc1)/Cc1cncnc1 | 0.0 |

C6H9N4OP (±0.2 kcal/mol):

| isomer | enthalpy above the lowest of these (kcal/mol) |
| --- | --- |
| CP(C)O/N=C/c1nccnn1 | 0.0 |
| CP(C)O/N=C\c1nccnn1 | 4.2 |

C9H14F3NO (±0.2 kcal/mol):

| isomer | enthalpy above the lowest of these (kcal/mol) |
| --- | --- |
| FC(F)(F)O[C@H]1CCC[C@H]2NCC[C@H]21 | 1.8 |
| FC(F)(F)O[C@H]1CCC[C@@H]2NCC[C@@H]21 | 0.0 |
| FC(F)(F)O[C@H]1CCC[C@H]2NCC[C@@H]21 | 1.3 |
| FC(F)(F)O[C@H]1CCC[C@@H]2NCC[C@H]21 | 1.8 |